Tautomers (computed, isolated molecules, 298.15 K, ±0.018 eV)

tautomer A,tautomer B,ΔH (A to B) (eV),ΔG (A to B) (eV)
O=C1C=CC=C(CCl)C1,Oc1cccc(CCl)c1,-0.725,-0.694